# Bond dissociation enthalpy by substituent (calculated, isolated molecules, 298.15 K, ±1.7 kJ/mol)

substituent,molecule,product,bond dissociation enthalpy (kJ/mol)
mercapto,SCSCBr,[CH2]S + [S]CBr,292
acetyl,CC(=O)CSCBr,[CH2]C(C)=O + [S]CBr,293
phenoxy,BrCSCOc1ccccc1,[S]CBr + [CH2]Oc1ccccc1,308
methoxy,COCSCBr,[CH2]OC + [S]CBr,309
bromo,BrCSCBr,[CH2]Br + [S]CBr,312
methyl,CCSCBr,[CH2]C + [S]CBr,315
hydroxymethyl,OCCSCBr,[CH2]CO + [S]CBr,320
fluoro,FCSCBr,[CH2]F + [S]CBr,321